**Computed bond lengths and angles (isolated molecules, atoms numbered as in the SMILES, hydrogens last)**

C[Si](C)(C)/C=C\[C@@H]1C[C@H]1c1ccc([N+](=O)[O-])cc1:

| bond | length (Å) |
| --- | --- |
| C1-Si2 | 1.871 |
| Si2-C3 | 1.867 |
| Si2-C4 | 1.871 |
| Si2-C5 | 1.872 |
| C5=C6 | 1.342 |
| C6-C7 | 1.473 |
| C7-C8 | 1.499 |
| C8-C9 | 1.503 |
| C9-C10 | 1.478 |
| C10:C11 | 1.397 |
| C11:C12 | 1.387 |
| C12:C13 | 1.385 |
| C13-N14 | 1.465 |
| N14=O15 | 1.223 |
| N14-O16 | 1.223 |
| C13:C17 | 1.387 |
| C17:C18 | 1.386 |
| C9-C7 | 1.525 |
| C18:C10 | 1.399 |

| angle | value (degrees) |
| --- | --- |
| C1-Si2-C3 | 109.1 |
| C1-Si2-C4 | 109.9 |
| C1-Si2-C5 | 111.1 |
| C3-Si2-C4 | 109.3 |
| C3-Si2-C5 | 107.1 |
| C4-Si2-C5 | 110.3 |
| Si2-C5-C6 | 126.9 |
| C5-C6-C7 | 125.0 |
| C6-C7-C8 | 120.3 |
| C6-C7-C9 | 118.5 |
| C8-C7-C9 | 59.6 |
| C7-C8-C9 | 61.1 |
| C8-C9-C10 | 121.7 |
| C8-C9-C7 | 59.3 |

C[Si](C)(C)/C=C/[C@@H]1C[C@@H]1c1cccs1:

| bond | length (Å) |
| --- | --- |
| C1-Si2 | 1.868 |
| Si2-C3 | 1.870 |
| Si2-C4 | 1.870 |
| Si2-C5 | 1.859 |
| C5=C6 | 1.341 |
| C6-C7 | 1.472 |
| C7-C8 | 1.509 |
| C8-C9 | 1.497 |
| C9-C10 | 1.478 |
| C10:C11 | 1.368 |
| C11:C12 | 1.423 |
| C12:C13 | 1.365 |
| C13:S14 | 1.713 |
| C9-C7 | 1.526 |
| S14:C10 | 1.724 |

| angle | value (degrees) |
| --- | --- |
| C1-Si2-C3 | 109.7 |
| C1-Si2-C4 | 110.0 |
| C1-Si2-C5 | 108.9 |
| C3-Si2-C4 | 109.0 |
| C3-Si2-C5 | 109.3 |
| C4-Si2-C5 | 110.1 |
| Si2-C5-C6 | 122.8 |
| C5-C6-C7 | 125.4 |
| C6-C7-C8 | 119.3 |
| C6-C7-C9 | 118.7 |
| C8-C7-C9 | 59.1 |
| C7-C8-C9 | 61.0 |
| C8-C9-C10 | 119.9 |
| C8-C9-C7 | 59.9 |

C[Si](C)(C)/C=C\[C@@H]1C[C@H]1c1cccs1:

| bond | length (Å) |
| --- | --- |
| C1-Si2 | 1.871 |
| Si2-C3 | 1.868 |
| Si2-C4 | 1.870 |
| Si2-C5 | 1.870 |
| C5=C6 | 1.343 |
| C6-C7 | 1.471 |
| C7-C8 | 1.509 |
| C8-C9 | 1.497 |
| C9-C10 | 1.476 |
| C10:C11 | 1.368 |
| C11:C12 | 1.423 |
| C12:C13 | 1.364 |
| C13:S14 | 1.713 |
| C9-C7 | 1.521 |
| S14:C10 | 1.725 |

| angle | value (degrees) |
| --- | --- |
| C1-Si2-C3 | 109.0 |
| C1-Si2-C4 | 109.9 |
| C1-Si2-C5 | 110.8 |
| C3-Si2-C4 | 109.2 |
| C3-Si2-C5 | 107.0 |
| C4-Si2-C5 | 110.8 |
| Si2-C5-C6 | 127.3 |
| C5-C6-C7 | 125.7 |
| C6-C7-C8 | 119.6 |
| C6-C7-C9 | 118.7 |
| C8-C7-C9 | 59.2 |
| C7-C8-C9 | 60.8 |
| C8-C9-C10 | 119.9 |
| C8-C9-C7 | 60.0 |

Cc1ccc([C@@H]2C[C@@H]2/C=C\B(O)O)cc1:

| bond | length (Å) |
| --- | --- |
| C1-C2 | 1.503 |
| C2:C3 | 1.398 |
| C3:C4 | 1.386 |
| C4:C5 | 1.398 |
| C5-C6 | 1.490 |
| C6-C7 | 1.492 |
| C7-C8 | 1.514 |
| C8-C9 | 1.468 |
| C9=C10 | 1.346 |
| C10-B11 | 1.554 |
| B11-O12 | 1.366 |
| B11-O13 | 1.372 |
| C5:C14 | 1.390 |
| C14:C15 | 1.394 |
| C15:C2 | 1.390 |
| C8-C6 | 1.526 |

| angle | value (degrees) |
| --- | --- |
| C1-C2-C3 | 120.6 |
| C1-C2-C15 | 121.4 |
| C3-C2-C15 | 118.0 |
| C2-C3-C4 | 121.0 |
| C3-C4-C5 | 120.9 |
| C4-C5-C6 | 119.6 |
| C4-C5-C14 | 118.1 |
| C6-C5-C14 | 122.3 |
| C5-C6-C7 | 121.7 |
| C5-C6-C8 | 120.7 |
| C7-C6-C8 | 60.2 |
| C6-C7-C8 | 61.0 |
| C7-C8-C9 | 118.0 |
| C7-C8-C6 | 58.8 |